Calculated bonds broken and formed (isolated molecules, 298.15 K, bond dissociation enthalpies in kJ/mol, ±2 kJ/mol)

CNC(=O)OCS(C)(=O)=O + Cl -> CNCl + CS(=O)(=O)COC=O; broken N-C in CNC(=O)OCS(C)(=O)=O 436.2, Cl-H in Cl 431.1; formed N-Cl in CNCl 248.8, C-H in CS(=O)(=O)COC=O 417.2; ΔH 867.3 - 666.0 = 201.3 kJ/mol